**Conformers of OB(O)[C@H]1C=C[C@@H](c2ccc(Cl)cc2)C=C1 (computed, isolated molecules, atoms numbered as in the SMILES, hydrogens last, from a machine-learned potential, ±0.1 kcal/mol)**

conformer: shape | relative energy (kcal/mol)
- 1: H17-O1-B2-O3 -179°; O1-B2-O3-H18 -1°; O1-B2-C4-C5 -27°; C6-C7-C8-C9 86° | 0.00
- 2: H17-O1-B2-O3 1°; O1-B2-O3-H18 179°; O1-B2-C4-C5 -27°; C6-C7-C8-C9 53° | 2.23
- 3: H17-O1-B2-O3 -179°; O1-B2-O3-H18 179°; O1-B2-C4-C5 -27°; C6-C7-C8-C9 84° | 2.53